Computed positions (bohr), relaxed molecules. Atoms in the order of the SMILES, hydrogens last

atom  x (bohr)  y (bohr)  z (bohr)
C1    2.427     1.591     0.251
C2    0.408     -0.466    0.102
C3    1.563     -2.875    -0.984
C4    -0.642    -1.008    2.735
C5    -1.746    0.336     -1.699
C6    -2.983    2.755     -0.920
O7    -4.680    3.062     0.505
F8    -1.877    4.779     -2.033
H9    3.995     0.947     1.422
H10   3.162     2.049     -1.618
H11   1.687     3.323     1.084
H12   0.161     -4.381    -1.091
H13   2.313     -2.551    -2.876
H14   3.109     -3.526    0.214
H15   0.872     -1.660    3.970
H16   -1.481    0.671     3.582
H17   -2.090    -2.473    2.660
H18   -1.000    0.552     -3.603
H19   -3.198    -1.123    -1.700

Bonds of each atom but hydrogen, with their lengths:
C1: C2 2.886, H9 2.060, H10 2.060, H11 2.059
C2: C1 2.886, C3 2.884, C4 2.886, C5 2.920
C3: C2 2.884, H12 2.060, H13 2.061, H14 2.061
C4: C2 2.886, H15 2.060, H16 2.059, H17 2.061
C5: C2 2.920, C6 2.826, H18 2.056, H19 2.058
C6: C5 2.826, O7 2.237, F8 2.561
O7: C6 2.237
F8: C6 2.561

Double bond: C6=O7

SMILES: CC(C)(C)CC(=O)F

---

atom  x (bohr)  y (bohr)  z (bohr)
N1    2.627     -5.602    -5.593
C2    2.714     -5.325    -3.430
C3    2.791     -5.037    -0.671
O4    0.852     -3.389    0.193
C5    1.371     -0.890    -0.133
O6    3.318     -0.152    -1.043
C7    -0.745    0.669     0.779
C8    -0.600    3.179     0.630
C9    -2.632    4.946     1.479
O10   -4.843    3.739     2.347
H11   4.641     -4.337    -0.117
H12   2.420     -6.852    0.208
H13   -2.364    -0.284    1.574
H14   1.092     4.020     -0.161
H15   -3.047    6.278     -0.048
H16   -1.927    6.064     3.061
H17   -5.669    2.972     0.929

Bonds of each atom but hydrogen, with their lengths:
N1: C2 2.182
C2: N1 2.182, C3 2.775
C3: C2 2.775, O4 2.687, H11 2.054, H12 2.050
O4: C3 2.687, C5 2.573
C5: O4 2.573, O6 2.272, C7 2.782
O6: C5 2.272
C7: C5 2.782, C8 2.519, H13 2.040
C8: C7 2.519, C9 2.823, H14 2.048
C9: C8 2.823, O10 2.664, H15 2.068, H16 2.061
O10: C9 2.664, H17 1.811

Double bonds: C5=O6, C7=C8
Triple bond: N1#C2

C7=C8 E: C5 and C9 on opposite sides

SMILES: N#CCOC(=O)/C=C/CO

---

atom  x (bohr)  y (bohr)  z (bohr)
N1    -3.503    -4.081    5.757
C2    -2.245    -2.494    4.075
C3    -3.021    0.008     3.752
C4    -1.690    1.613     2.168
C5    0.432     0.774     0.850
C6    1.785     2.560     -0.884
N7    4.388     1.888     -1.546
C8    4.073     1.932     -4.107
O9    5.480     1.643     -5.856
C10   1.237     2.565     -3.797
C11   -0.593    0.679     -4.871
F12   0.046     -1.703    -4.352
F13   -0.709    0.901     -7.382
F14   -2.930    1.054     -3.972
C15   1.209     -1.717    1.188
C16   -0.102    -3.331    2.782
H17   -3.296    -5.936    5.395
H18   -5.327    -3.631    6.055
H19   -4.661    0.695     4.764
H20   -2.319    3.547     1.948
H21   1.635     4.479     -0.144
H22   5.971     1.809     -0.495
H23   0.753     4.417     -4.541
H24   2.846     -2.409    0.184
H25   0.538     -5.257    3.031

Bonds of each atom but hydrogen, with their lengths:
N1: C2 2.633, H17 1.901, H18 1.902
C2: N1 2.633, C3 2.639, C16 2.639
C3: C2 2.639, C4 2.619, H19 2.046
C4: C3 2.619, C5 2.635, H20 2.046
C5: C4 2.635, C6 2.833, C15 2.631
C6: C5 2.833, N7 2.769, C10 2.964, H21 2.062
N7: C6 2.769, C8 2.581, H22 1.902
C8: N7 2.581, O9 2.263, C10 2.922
O9: C8 2.263
C10: C6 2.964, C8 2.922, C11 2.839, H23 2.054
C11: C10 2.839, F12 2.520, F13 2.523, F14 2.532
F12: C11 2.520
F13: C11 2.523
F14: C11 2.532
C15: C5 2.631, C16 2.620, H24 2.041
C16: C2 2.639, C15 2.620, H25 2.045

Double bond: C8=O9
Aromatic bonds: C2:C3, C2:C16, C3:C4, C4:C5, C5:C15, C15:C16

SMILES: Nc1ccc([C@H]2NC(=O)[C@H]2C(F)(F)F)cc1

---

atom  x (bohr)  y (bohr)  z (bohr)
Cl1   1.637     1.275     8.005
C2    -1.007    1.579     5.897
C3    -0.520    0.183     3.512
C4    -0.384    1.335     1.267
C5    0.065     0.096     -1.170
C6    0.346     -2.515    -1.456
C7    0.768     -3.501    -3.844
N8    0.930     -2.108    -5.948
C9    0.662     0.382     -5.668
C10   0.234     1.553     -3.358
H11   -2.620    0.824     6.917
H12   -1.279    3.585     5.562
H13   -0.261    -1.838    3.686
H14   -0.615    3.370     1.195
H15   0.239     -3.777    0.143
H16   0.985     -5.519    -4.093
H17   0.794     1.499     -7.376
H18   0.033     3.586     -3.266

Bonds of each atom but hydrogen, with their lengths:
Cl1: C2 3.395
C2: Cl1 3.395, C3 2.806, H11 2.052, H12 2.052
C3: C2 2.806, C4 2.527, H13 2.045
C4: C3 2.527, C5 2.771, H14 2.049
C5: C4 2.771, C6 2.642, C10 2.634
C6: C5 2.642, C7 2.618, H15 2.040
C7: C6 2.618, N8 2.529, H16 2.045
N8: C7 2.529, C9 2.520
C9: N8 2.520, C10 2.625, H17 2.045
C10: C5 2.634, C9 2.625, H18 2.045

Double bond: C3=C4
Aromatic bonds: C5:C6, C5:C10, C6:C7, C7:N8, N8:C9, C9:C10

C3=C4 E: C2 and C5 on opposite sides

SMILES: ClC/C=C/c1ccncc1

---

atom  x (bohr)  y (bohr)  z (bohr)
C1    -4.550    -0.569    3.088
Si2   -2.758    -0.322    0.058
C3    -3.562    2.654     -1.643
C4    -3.322    -3.131    -1.979
C5    0.746     -0.278    0.849
C6    1.571     1.862     2.557
O7    4.237     1.922     2.964
O8    2.074     -0.130    -1.554
P9    4.951     -0.963    -1.663
O10   5.633     -2.760    0.310
O11   6.513     1.578     -1.779
O12   5.302     -1.983    -4.428
H13   -6.569    -0.778    2.717
H14   -4.305    1.108     4.260
H15   -3.948    -2.208    4.185
H16   -5.535    2.644     -2.243
H17   -2.387    2.868     -3.322
H18   -3.285    4.315     -0.454
H19   -2.826    -4.874    -0.999
H20   -5.305    -3.256    -2.529
H21   -2.187    -3.023    -3.693
H22   1.267     -2.077    1.732
H23   0.571     1.697     4.358
H24   1.106     3.682     1.717
H25   4.795     0.224     3.336
H26   6.263     2.461     -0.191
H27   5.507     -0.662    -5.655

Bonds of each atom but hydrogen, with their lengths:
C1: Si2 3.529, H13 2.063, H14 2.061, H15 2.062
Si2: C1 3.529, C3 3.521, C4 3.515, C5 3.592
C3: Si2 3.521, H16 2.062, H17 2.060, H18 2.061
C4: Si2 3.515, H19 2.060, H20 2.062, H21 2.059
C5: Si2 3.592, C6 2.860, O8 2.750, H22 2.071
C6: C5 2.860, O7 2.698, H23 2.067, H24 2.058
O7: C6 2.698, H25 1.826
O8: C5 2.750, P9 2.997
P9: O8 2.997, O10 2.754, O11 2.985, O12 2.968
O10: P9 2.754
O11: P9 2.985, H26 1.834
O12: P9 2.968, H27 1.815

Double bond: P9=O10

C5 [C@H]: H22, C6, O8 anticlockwise seen from Si2

SMILES: C[Si](C)(C)[C@H](CO)OP(=O)(O)O

---

atom  x (bohr)  y (bohr)  z (bohr)
C1    -1.396    -2.119    -0.340
C2    0.509     -0.186    0.397
N3    0.279     2.070     -0.403
O4    2.263     3.585     0.504
H5    -0.495    -3.665    -1.359
H6    -2.288    -2.925    1.333
H7    -2.837    -1.276    -1.533
H8    2.092     -0.687    1.608
H9    1.872     5.204     -0.208

Bonds of each atom but hydrogen, with their lengths:
C1: C2 2.812, H5 2.059, H6 2.060, H7 2.052
C2: C1 2.812, N3 2.405, H8 2.055
N3: C2 2.405, O4 2.656
O4: N3 2.656, H9 1.811

Double bond: C2=N3

C2=N3 E: C1 and O4 on opposite sides

SMILES: C/C=N/O